Electron affinities of radicals (calculated, isolated molecules, 298.15 K, from a machine-learned potential, ±2 kJ/mol)

radical: anion | electron affinity (kJ/mol)
O=C1[CH]C(S)CN1Cc1ccccc1: O=C1[CH-]C(S)CN1Cc1ccccc1 | 198
O=C1CC([S])CN1Cc1ccccc1: O=C1CC([S-])CN1Cc1ccccc1 | 249